Bond dissociation enthalpies, calculated (gas phase, 298.15 K, ±0.5 kcal/mol)

C=CCC(=O)OC(C)C:

bond  radicals formed                           bond dissociation enthalpy (kcal/mol)
C-C   vinyl radical, [CH]=C + [CH2]C(=O)OC(C)C  96.3
C-C   allyl radical, [CH2]C=C + CC(C)O[C]=O     77.6
C-O   C=CC[C]=O + CC(C)[O]                      101.2
C-O   C=CCC([O])=O + isopropyl radical, C[CH]C  91.0
C-C   C=CCC(=O)O[CH]C + methyl radical, [CH3]   89.8
C-H   [CH]=CCC(=O)OC(C)C + hydrogen atom, [H]   111.2
C-H   C=[C]CC(=O)OC(C)C + hydrogen atom, [H]    109.1
C-H   C=C[CH]C(=O)OC(C)C + hydrogen atom, [H]   81.5
C-H   C=CCC(=O)O[C](C)C + hydrogen atom, [H]    99.3
C-H   [CH2]C(C)OC(=O)CC=C + hydrogen atom, [H]  102.9

CC(C)OC(=O)CC=O:

bond  radicals formed                            bond dissociation enthalpy (kcal/mol)
C-C   methyl radical, [CH3] + C[CH]OC(=O)CC=O    90.2
C-O   isopropyl radical, C[CH]C + [O]C(=O)CC=O   92.7
C-O   CC(C)[O] + O=[C]CC=O                       101.9
C-C   CC(C)O[C]=O + [CH2]C=O                     84.0
C-C   [CH2]C(=O)OC(C)C + formyl radical, [CH]=O  78.0
C-H   [CH2]C(C)OC(=O)CC=O + hydrogen atom, [H]   102.8
C-H   C[C](C)OC(=O)CC=O + hydrogen atom, [H]     99.6
C-H   CC(C)OC(=O)[CH]C=O + hydrogen atom, [H]    90.7
C-H   CC(C)OC(=O)C[C]=O + hydrogen atom, [H]     89.6